## Geometry, calculated (isolated molecules, Å, at the energy minimum)

19
C9H6N2O2
C -0.2765 0.8252 0.2342
H -0.6687 2.0494 -1.4942
H 0.6863 -1.9089 -2.3380
C -0.0206 -0.0962 3.2159
O 0.2558 -0.5213 -4.2275
C 0.1425 -0.4313 0.6935
H 0.6007 -1.8142 2.2732
C 0.2490 -0.8038 2.1044
C -0.4955 1.2476 3.2594
H 0.1243 -0.5596 4.1808
C 0.4217 -1.1619 -1.6072
N -0.8814 2.3382 3.3339
H -0.5479 1.6055 0.9267
C -0.3487 1.0884 -1.1246
C 0.0008 0.0906 -2.0213
O -0.4683 1.4762 -3.8010
H 0.8147 -2.3830 0.0993
N -0.0766 0.3705 -3.4613
C 0.4885 -1.4115 -0.2461
SMILES: N#C/C=C\c1ccc([N+](=O)[O-])cc1

14
C7H5NO
O 2.0211 -0.6708 0.8115
H 2.3547 1.7502 1.2655
H -0.7878 0.5684 -0.4253
C 1.5472 1.6345 0.5472
C 1.2042 0.1467 0.4513
C -0.1039 -0.2165 -0.1340
H 0.2936 -2.2619 0.0227
C -2.6842 -2.3492 -1.3294
H -3.5990 -2.6869 -1.7498
C -0.4220 -1.5118 -0.2922
C -1.6483 -1.9526 -0.8524
N -0.5035 3.1197 1.2001
H 1.9146 1.9543 -0.4302
C 0.4131 2.4759 0.9151
SMILES: C#C/C=C/C(=O)CC#N

14
C7H5NO
C 0.6810 -1.2600 0.4268
C -0.9187 1.4028 -0.0164
H 1.4254 -0.4668 0.4859
H -1.6011 2.2336 -0.1466
H -2.3019 0.4549 1.2293
C -1.3286 0.3854 0.7637
N 0.2304 -1.8219 -2.0884
H 1.0532 -2.1471 0.9332
C 1.3538 1.7328 -1.2920
C -0.5979 -0.8395 1.1481
O -1.0190 -1.5246 2.0552
C 0.4389 -1.5663 -0.9806
H 2.2594 1.8749 -1.8290
C 0.3250 1.5419 -0.6894
SMILES: C#C/C=C\C(=O)CC#N

22
C9H12O
C -2.0395 1.3637 1.8592
C 0.1829 -1.5686 -1.8625
H 2.8596 -1.0077 -1.7413
H 0.3067 4.0272 0.8512
C -0.9825 -0.7757 0.9307
C 2.2428 -0.3448 -1.1350
C -1.9998 0.0354 1.6477
C 0.9776 -1.0542 -0.6682
H -2.8757 1.7513 2.4283
H -0.7118 -2.0998 -1.5447
H -0.2761 0.6942 -0.4408
H 2.8422 -0.0012 -0.2916
C -0.3602 3.2510 1.1340
H 0.7864 -2.2495 -2.4625
C -1.1029 2.3492 1.4402
H 1.9916 0.5256 -1.7448
C 0.1404 -0.1048 0.1790
H -2.7958 -0.5677 2.0641
H -0.1153 -0.7355 -2.5032
O -1.0889 -1.9874 0.9853
H 0.7623 0.4060 0.9207
H 1.2560 -1.9064 -0.0457
SMILES: C#C/C=C\C(=O)CC(C)C

16
C7H5F3O
C 0.5023 -2.2674 -0.4703
H 0.2596 2.1924 -1.8437
F 0.2896 -3.0731 0.5849
F 1.7817 -2.4064 -0.8145
O 0.7596 -0.1890 -2.3063
C -0.3778 2.1859 0.1440
C 0.1577 -0.8502 -0.0918
H -0.8800 -0.8307 0.2388
H -0.5251 3.2581 0.1023
C -0.6937 1.5930 1.3977
C 0.3622 0.1490 -1.2115
F -0.2503 -2.7270 -1.4686
C -0.9848 1.1731 2.4921
H -1.2355 0.7841 3.4483
C 0.0708 1.5814 -0.9714
H 0.7636 -0.5733 0.7699
SMILES: C#C/C=C\C(=O)CC(F)(F)F

20
C9H10O
H -1.1415 -0.0966 -2.3890
O -1.8054 1.4775 0.7710
C 0.8658 0.8592 -2.4225
H 2.6661 -2.7610 1.2415
H 0.1202 -0.7093 -0.3254
H 1.0676 0.4331 0.5758
C 1.7654 -2.3397 1.6140
C -1.2171 -0.3067 2.1264
H 0.1113 2.3103 -0.9369
C 0.1243 1.2579 -1.1796
C 0.7398 -1.8416 2.0130
C -0.4636 -1.3289 2.5719
H -0.7928 -1.8349 3.4712
C 0.1422 0.3337 0.0013
H 1.3669 1.6302 -2.9867
H -2.1035 -0.0465 2.6895
H -1.1555 1.6333 -2.9530
C -1.0152 0.5686 0.9434
H 1.3654 -0.0988 -2.4206
C -0.6403 0.8604 -2.4051
SMILES: C#C/C=C\C(=O)CC1CC1